Conformers, calculated (isolated molecules, atoms numbered as in the SMILES, hydrogens last, ±0.4 kJ/mol):

CCC[Si](C)(C)c1nnc[nH]1

conformer: shape, energy above the lowest (kJ/mol)
1: C1-C2-C3-Si4 -178°; C2-C3-Si4-C5 -56°; C3-Si4-C7-N8 59°, 0.0
2: C1-C2-C3-Si4 180°; C2-C3-Si4-C5 -55°; C3-Si4-C7-N8 -150°, 1.8
3: C1-C2-C3-Si4 -180°; C2-C3-Si4-C5 62°; C3-Si4-C7-N8 180°, 2.0
4: C1-C2-C3-Si4 -179°; C2-C3-Si4-C5 59°; C3-Si4-C7-N8 -62°, 2.0
5: C1-C2-C3-Si4 -63°; C2-C3-Si4-C5 -42°; C3-Si4-C7-N8 50°, 2.4

CC(C)[C@]1(C(=O)Cc2nocc2[N+](=O)[O-])CCNC1

1: C1-C2-C4-C5 175°; C2-C4-C5-O6 131°; C4-C5-C7-C8 -172°; C5-C7-C8-N9 -115°; C11-C12-N13-O14 8°, 0.0
2: C1-C2-C4-C5 59°; C2-C4-C5-O6 -82°; C4-C5-C7-C8 -180°; C5-C7-C8-N9 -114°; C11-C12-N13-O14 -171°, 0.5
3: C1-C2-C4-C5 -174°; C2-C4-C5-O6 -132°; C4-C5-C7-C8 167°; C5-C7-C8-N9 -111°; C11-C12-N13-O14 -168°, 3.3
4: C1-C2-C4-C5 60°; C2-C4-C5-O6 -126°; C4-C5-C7-C8 172°; C5-C7-C8-N9 115°; C11-C12-N13-O14 -8°, 3.4
5: C1-C2-C4-C5 64°; C2-C4-C5-O6 -147°; C4-C5-C7-C8 170°; C5-C7-C8-N9 -111°; C11-C12-N13-O14 -170°, 4.2

OCCCc1cccc(C2CC2)c1

1: H14-O1-C2-C3 -177°; O1-C2-C3-C4 61°; C2-C3-C4-C5 60°; C3-C4-C5-C6 77°; C8-C9-C10-C11 58°, 0.0
2: H14-O1-C2-C3 -179°; O1-C2-C3-C4 60°; C2-C3-C4-C5 61°; C3-C4-C5-C6 -101°; C8-C9-C10-C11 54°, 0.0
3: H14-O1-C2-C3 -178°; O1-C2-C3-C4 61°; C2-C3-C4-C5 61°; C3-C4-C5-C6 -100°; C8-C9-C10-C11 -128°, 0.0
4: H14-O1-C2-C3 -65°; O1-C2-C3-C4 -177°; C2-C3-C4-C5 -65°; C3-C4-C5-C6 107°; C8-C9-C10-C11 -35°, 0.4
5: H14-O1-C2-C3 -66°; O1-C2-C3-C4 -58°; C2-C3-C4-C5 -61°; C3-C4-C5-C6 -82°; C8-C9-C10-C11 126°, 0.6

COCCC(=O)/C=C/S(C)(=O)=O

1: C1-O2-C3-C4 178°; O2-C3-C4-C5 -66°; C3-C4-C5-O6 -76°; C4-C5-C7-C8 -21°; C7-C8-S9-C10 111°, 0.0
2: C1-O2-C3-C4 179°; O2-C3-C4-C5 -60°; C3-C4-C5-O6 -87°; C4-C5-C7-C8 173°; C7-C8-S9-C10 -114°, 1.0
3: C1-O2-C3-C4 -179°; O2-C3-C4-C5 -179°; C3-C4-C5-O6 0°; C4-C5-C7-C8 177°; C7-C8-S9-C10 -117°, 1.2
4: C1-O2-C3-C4 -179°; O2-C3-C4-C5 62°; C3-C4-C5-O6 95°; C4-C5-C7-C8 -177°; C7-C8-S9-C10 -116°, 1.7
5: C1-O2-C3-C4 -175°; O2-C3-C4-C5 81°; C3-C4-C5-O6 144°; C4-C5-C7-C8 179°; C7-C8-S9-C10 -113°, 4.3

COCCC(=O)/C=C\S(C)(=O)=O

1: C1-O2-C3-C4 173°; O2-C3-C4-C5 -66°; C3-C4-C5-O6 -171°; C4-C5-C7-C8 -104°; C7-C8-S9-C10 -86°, 0.0
2: C1-O2-C3-C4 -174°; O2-C3-C4-C5 72°; C3-C4-C5-O6 24°; C4-C5-C7-C8 -107°; C7-C8-S9-C10 -84°, 1.9